**Bond lengths and angles (calculated, isolated molecules, atoms numbered as in the SMILES, hydrogens last)**

CCc1c(C(C(=O)OC)=C(C)C)cc(NC)c2nc[nH]c12

| bond | length (Å) |
| --- | --- |
| C1-C2 | 1.530 |
| C2-C3 | 1.502 |
| C3:C4 | 1.390 |
| C4-C5 | 1.493 |
| C5-C6 | 1.488 |
| C6=O7 | 1.209 |
| C6-O8 | 1.347 |
| O8-C9 | 1.429 |
| C5=C10 | 1.348 |
| C10-C11 | 1.500 |
| C10-C12 | 1.500 |
| C4:C13 | 1.416 |
| C13:C14 | 1.390 |
| C14-N15 | 1.373 |
| N15-C16 | 1.442 |
| C14:C17 | 1.407 |
| C17:N18 | 1.386 |
| N18:C19 | 1.306 |
| C19:N20 | 1.369 |
| N20:C21 | 1.381 |
| C21:C3 | 1.403 |
| C21:C17 | 1.392 |

| angle | value (degrees) |
| --- | --- |
| C1-C2-C3 | 112.4 |
| C2-C3-C4 | 124.9 |
| C2-C3-C21 | 120.7 |
| C4-C3-C21 | 114.4 |
| C3-C4-C5 | 121.3 |
| C3-C4-C13 | 122.2 |
| C5-C4-C13 | 116.5 |
| C4-C5-C6 | 116.2 |
| C4-C5-C10 | 122.7 |
| C6-C5-C10 | 121.1 |
| C5-C6-O7 | 126.6 |
| C5-C6-O8 | 111.0 |
| O7-C6-O8 | 122.4 |
| C6-O8-C9 | 114.4 |

COC(=O)[C@H]1[C@@H](Cl)C[C@]2(C)S[C@H]12

| bond | length (Å) |
| --- | --- |
| C1-O2 | 1.434 |
| O2-C3 | 1.334 |
| C3=O4 | 1.207 |
| C3-C5 | 1.512 |
| C5-C6 | 1.545 |
| C6-Cl7 | 1.783 |
| C6-C8 | 1.526 |
| C8-C9 | 1.516 |
| C9-C10 | 1.499 |
| C9-S11 | 1.834 |
| S11-C12 | 1.816 |
| C12-C5 | 1.518 |
| C12-C9 | 1.483 |

| angle | value (degrees) |
| --- | --- |
| C1-O2-C3 | 114.3 |
| O2-C3-O4 | 124.2 |
| O2-C3-C5 | 111.9 |
| O4-C3-C5 | 123.9 |
| C3-C5-C6 | 110.4 |
| C3-C5-C12 | 108.2 |
| C6-C5-C12 | 102.4 |
| C5-C6-Cl7 | 113.4 |
| C5-C6-C8 | 105.3 |
| Cl7-C6-C8 | 112.7 |
| C6-C8-C9 | 104.3 |
| C8-C9-C10 | 118.5 |
| C8-C9-S11 | 114.2 |
| C8-C9-C12 | 107.6 |

CO[C@H]1O[C@H]1CO

| bond | length (Å) |
| --- | --- |
| C1-O2 | 1.421 |
| O2-C3 | 1.367 |
| C3-O4 | 1.420 |
| O4-C5 | 1.452 |
| C5-C6 | 1.497 |
| C6-O7 | 1.418 |
| C5-C3 | 1.454 |

| angle | value (degrees) |
| --- | --- |
| C1-O2-C3 | 111.6 |
| O2-C3-O4 | 117.3 |
| O2-C3-C5 | 119.2 |
| O4-C3-C5 | 60.7 |
| C3-O4-C5 | 60.8 |
| O4-C5-C6 | 114.5 |
| O4-C5-C3 | 58.5 |
| C6-C5-C3 | 122.0 |
| C5-C6-O7 | 110.5 |

CO[C@H]1O[C@@H]1CO

| bond | length (Å) |
| --- | --- |
| C1-O2 | 1.421 |
| O2-C3 | 1.365 |
| C3-O4 | 1.432 |
| O4-C5 | 1.446 |
| C5-C6 | 1.503 |
| C6-O7 | 1.410 |
| C5-C3 | 1.449 |

| angle | value (degrees) |
| --- | --- |
| C1-O2-C3 | 111.7 |
| O2-C3-O4 | 116.5 |
| O2-C3-C5 | 118.2 |
| O4-C3-C5 | 60.3 |
| C3-O4-C5 | 60.5 |
| O4-C5-C6 | 114.3 |
| O4-C5-C3 | 59.3 |
| C6-C5-C3 | 122.5 |
| C5-C6-O7 | 111.8 |

COCC(=O)C(=O)c1ccc(Cl)cc1

| bond | length (Å) |
| --- | --- |
| C1-O2 | 1.416 |
| O2-C3 | 1.391 |
| C3-C4 | 1.518 |
| C4=O5 | 1.207 |
| C4-C6 | 1.533 |
| C6=O7 | 1.217 |
| C6-C8 | 1.481 |
| C8:C9 | 1.396 |
| C9:C10 | 1.389 |
| C10:C11 | 1.388 |
| C11-Cl12 | 1.727 |
| C11:C13 | 1.392 |
| C13:C14 | 1.384 |
| C14:C8 | 1.398 |

| angle | value (degrees) |
| --- | --- |
| C1-O2-C3 | 112.7 |
| O2-C3-C4 | 113.2 |
| C3-C4-O5 | 123.9 |
| C3-C4-C6 | 114.6 |
| O5-C4-C6 | 121.5 |
| C4-C6-O7 | 116.7 |
| C4-C6-C8 | 120.5 |
| O7-C6-C8 | 122.8 |
| C6-C8-C9 | 122.7 |
| C6-C8-C14 | 117.6 |
| C9-C8-C14 | 119.7 |
| C8-C9-C10 | 120.1 |
| C9-C10-C11 | 119.2 |
| C10-C11-Cl12 | 119.3 |

FC(F)(F)c1cc(S)c(Cl)s1

| bond | length (Å) |
| --- | --- |
| F1-C2 | 1.333 |
| C2-F3 | 1.338 |
| C2-F4 | 1.338 |
| C2-C5 | 1.490 |
| C5:C6 | 1.361 |
| C6:C7 | 1.426 |
| C7-S8 | 1.749 |
| C7:C9 | 1.368 |
| C9-Cl10 | 1.706 |
| C9:S11 | 1.720 |
| S11:C5 | 1.716 |

| angle | value (degrees) |
| --- | --- |
| F1-C2-F3 | 107.7 |
| F1-C2-F4 | 107.7 |
| F1-C2-C5 | 110.7 |
| F3-C2-F4 | 106.7 |
| F3-C2-C5 | 111.9 |
| F4-C2-C5 | 111.9 |
| C2-C5-C6 | 126.2 |
| C2-C5-S11 | 120.9 |
| C6-C5-S11 | 112.8 |
| C5-C6-C7 | 112.5 |
| C6-C7-S8 | 121.7 |
| C6-C7-C9 | 111.0 |
| S8-C7-C9 | 127.3 |
| C7-C9-Cl10 | 126.7 |